Proton affinities, computed (isolated molecules, 298.15 K, from a machine-learned potential, ±1.9 kJ/mol)

C#CC1COC(SC)C1:

ion formed,atom,proton affinity (kJ/mol)
C#CC1COC([SH+]C)C1,S,842.3
C#CC1C[OH+]C(SC)C1,O,821.5

C1CC2CSCC12:

ion formed,atom,proton affinity (kJ/mol)
C1CC2C[SH+]CC12,S,855.7

CC(C)(C)CCCS:

ion formed,atom,proton affinity (kJ/mol)
CC(C)(C)CCC[SH2+],S,806.4